**Conformers, computed (isolated molecules, atoms numbered as in the SMILES, hydrogens last, machine-learned potential, ±0.004 eV)**

COC(=O)CC(=O)c1cccc(C(C)C)c1

conformer: shape, energy above the lowest (eV)
1: C1-O2-C3-O4 -1°; O2-C3-C5-C6 -50°; C3-C5-C6-O7 123°; C5-C6-C8-C9 171°; C11-C12-C13-C14 -120°, 0.000
2: C1-O2-C3-O4 -1°; O2-C3-C5-C6 -49°; C3-C5-C6-O7 120°; C5-C6-C8-C9 172°; C11-C12-C13-C14 -64°, 0.023
3: C1-O2-C3-O4 1°; O2-C3-C5-C6 48°; C3-C5-C6-O7 -120°; C5-C6-C8-C9 8°; C11-C12-C13-C14 -62°, 0.024
4: C1-O2-C3-O4 5°; O2-C3-C5-C6 83°; C3-C5-C6-O7 0°; C5-C6-C8-C9 -2°; C11-C12-C13-C14 119°, 0.035

COC(=O)CC(=O)c1cccc(C(F)(F)F)c1

1: C1-O2-C3-O4 1°; O2-C3-C5-C6 49°; C3-C5-C6-O7 -120°; C5-C6-C8-C9 8°; C11-C12-C13-F14 180°, 0.000
2: C1-O2-C3-O4 0°; O2-C3-C5-C6 -54°; C3-C5-C6-O7 119°; C5-C6-C8-C9 -7°; C11-C12-C13-F14 164°, 0.001
3: C1-O2-C3-O4 0°; O2-C3-C5-C6 -140°; C3-C5-C6-O7 -121°; C5-C6-C8-C9 -173°; C11-C12-C13-F14 165°, 0.008
4: C1-O2-C3-O4 4°; O2-C3-C5-C6 83°; C3-C5-C6-O7 0°; C5-C6-C8-C9 179°; C11-C12-C13-F14 -32°, 0.015
5: C1-O2-C3-O4 0°; O2-C3-C5-C6 -166°; C3-C5-C6-O7 104°; C5-C6-C8-C9 -176°; C11-C12-C13-F14 40°, 0.024

COC(=O)CC(=O)c1cccc(C)c1

1: C1-O2-C3-O4 -1°; O2-C3-C5-C6 -49°; C3-C5-C6-O7 121°; C5-C6-C8-C9 172°, 0.000
2: C1-O2-C3-O4 -1°; O2-C3-C5-C6 -47°; C3-C5-C6-O7 120°; C5-C6-C8-C9 -7°, 0.001
3: C1-O2-C3-O4 4°; O2-C3-C5-C6 84°; C3-C5-C6-O7 -1°; C5-C6-C8-C9 -1°, 0.014
4: C1-O2-C3-O4 4°; O2-C3-C5-C6 84°; C3-C5-C6-O7 0°; C5-C6-C8-C9 -2°, 0.014

COC(=O)CC(=O)c1cccc(CO)c1

1: C1-O2-C3-O4 -1°; O2-C3-C5-C6 -48°; C3-C5-C6-O7 118°; C5-C6-C8-C9 -3°; C11-C12-C13-O14 52°, 0.000
2: C1-O2-C3-O4 2°; O2-C3-C5-C6 141°; C3-C5-C6-O7 124°; C5-C6-C8-C9 174°; C11-C12-C13-O14 -124°, 0.007
3: C1-O2-C3-O4 1°; O2-C3-C5-C6 47°; C3-C5-C6-O7 -119°; C5-C6-C8-C9 6°; C11-C12-C13-O14 11°, 0.025
4: C1-O2-C3-O4 1°; O2-C3-C5-C6 46°; C3-C5-C6-O7 -119°; C5-C6-C8-C9 5°; C11-C12-C13-O14 -20°, 0.026
5: C1-O2-C3-O4 -4°; O2-C3-C5-C6 -85°; C3-C5-C6-O7 2°; C5-C6-C8-C9 -1°; C11-C12-C13-O14 0°, 0.035